Distorted molecules, calculated forces (kcal/mol/Å, ±0.2) and positions (Å). Atoms in the order of the SMILES, hydrogens last

N#CC[C@@H](Cl)CCCO

Energy above the relaxed shape: 6.5 kcal/mol

atom Fx Fy Fz x y z
N1 28.8 -15.2 -11.7 -2.005 3.304 0.987
C2 -27.3 19.1 23.6 -0.973 2.818 0.730
C3 -26.0 -17.7 -63.8 0.352 2.243 0.512
C4 -15.8 3.8 -7.2 0.344 0.718 0.595
Cl5 0.2 -6.0 6.3 0.069 0.285 2.298
C6 -16.8 -30.9 77.4 -0.726 0.088 -0.324
C7 12.9 -2.5 4.7 -0.746 -1.463 -0.208
C8 -10.8 13.5 8.3 0.630 -2.109 -0.457
O9 28.1 -12.2 -9.8 1.135 -1.550 -1.663
H10 2.4 -1.6 17.8 0.587 2.482 -0.557
H11 22.9 17.0 25.1 1.083 2.668 1.121
H12 2.3 -0.8 0.3 1.328 0.352 0.328
H13 6.4 14.6 -48.6 -0.508 0.370 -1.292
H14 19.7 1.6 -10.7 -1.740 0.426 0.005
H15 6.1 9.5 -12.3 -1.116 -1.806 0.782
H16 -5.4 0.4 -5.3 -1.430 -1.859 -0.946
H17 0.5 -2.2 -4.7 1.286 -1.882 0.396
H18 -0.1 -2.7 -0.2 0.523 -3.188 -0.533
H19 -28.1 12.3 10.6 1.987 -1.985 -1.909

Bond to hydrogen, length, relaxed length, force on H away from its neighbour:
C3–H10 1.120 1.091 -16.8
C3–H11 1.042 1.089 37.7
C4–H12 1.083 1.087 2.3
C6–H13 1.032 1.092 51.0
C6–H14 1.118 1.092 -20.5
C7–H15 1.111 1.090 -15.9
C7–H16 1.081 1.089 6.9
C8–H17 1.100 1.094 -3.8
C8–H18 1.087 1.092 2.7
O9–H19 0.988 0.957 -32.3

C#CCC(=O)OC(=O)CN(C)C

Energy above the relaxed shape: 5.7 kcal/mol

atom Fx Fy Fz x y z
C1 -0.5 0.6 0.3 1.067 -3.118 -2.726
C2 1.0 -1.0 -0.5 0.278 -2.322 -2.287
C3 -0.4 0.5 0.0 -0.682 -1.360 -1.769
C4 -0.3 0.7 0.7 -0.805 -1.385 -0.267
O5 0.0 -0.1 -0.1 -0.166 -2.032 0.505
O6 0.2 -0.6 -0.8 -1.861 -0.586 0.112
C7 -0.3 0.3 1.7 -1.793 0.060 1.333
O8 -0.1 -0.1 -0.4 -2.794 0.264 1.945
C9 -2.1 -0.6 -1.5 -0.412 0.544 1.730
N10 10.1 -16.3 8.3 0.370 0.925 0.572
C11 -34.4 128.7 -43.3 1.814 0.874 0.911
C12 9.3 -1.2 2.0 -0.082 2.202 0.045
H13 -0.1 0.2 0.1 1.762 -3.823 -3.107
H14 -0.1 -0.3 0.1 -0.398 -0.341 -2.036
H15 0.0 -0.1 0.0 -1.674 -1.529 -2.190
H16 -0.5 0.1 0.1 0.082 -0.280 2.243
H17 0.0 0.2 0.3 -0.562 1.359 2.446
H18 0.7 -21.0 -7.6 2.030 1.679 1.675
H19 -3.9 -14.0 16.6 2.348 1.222 -0.008
H20 21.4 -75.8 23.8 2.105 -0.037 1.208
H21 -0.3 0.2 0.0 0.481 2.441 -0.857
H22 0.3 -1.0 0.4 -1.139 2.143 -0.215
H23 -0.1 0.5 0.1 0.051 3.021 0.766

Bond to hydrogen, length, relaxed length, force on H away from its neighbour:
C1–H13 1.061 1.061 -0.2
C3–H14 1.091 1.091 -0.3
C3–H15 1.091 1.091 0.0
C9–H16 1.089 1.089 -0.3
C9–H17 1.095 1.095 0.3
C11–H18 1.131 1.099 -20.0
C11–H19 1.118 1.088 -19.9
C11–H20 1.001 1.088 82.2
C12–H21 1.090 1.090 -0.1
C12–H22 1.090 1.090 -0.3
C12–H23 1.099 1.099 0.4

CN(C)c1cccc(/C=C/OC(F)(F)F)c1

Energy above the relaxed shape: 15.9 kcal/mol

atom Fx Fy Fz x y z
C1 -41.0 52.8 -66.1 -2.024 2.143 1.894
N2 7.1 5.6 -19.5 -1.187 2.635 0.787
C3 -31.4 -44.9 46.5 -1.613 3.889 0.090
C4 -10.9 -64.0 41.1 -0.558 1.691 -0.022
C5 -4.6 15.2 1.5 -0.033 1.961 -1.278
C6 9.6 -32.3 -7.1 0.608 1.011 -2.018
C7 44.7 32.4 -107.6 0.737 -0.328 -1.535
C8 -46.7 21.3 95.4 0.239 -0.675 -0.369
C9 -18.5 -8.2 14.1 0.380 -1.979 0.238
C10 13.4 -21.6 -7.3 1.269 -2.870 -0.143
O11 15.2 -1.6 0.5 1.219 -4.147 0.438
C12 1.2 -21.9 -6.8 2.314 -4.903 0.218
F13 -9.0 -2.9 12.0 3.456 -4.329 0.605
F14 -6.5 1.1 -4.6 2.502 -5.168 -1.080
F15 3.1 31.4 -3.4 2.157 -6.098 0.826
C16 19.7 40.4 -50.2 -0.443 0.306 0.428
H17 12.2 5.3 5.8 -2.879 1.526 1.527
H18 1.1 -15.1 9.2 -2.429 3.075 2.313
H19 30.3 -27.9 42.0 -1.453 1.619 2.560
H20 2.1 0.6 -7.1 -2.085 4.508 0.859
H21 28.5 17.6 -15.8 -0.781 4.385 -0.293
H22 -1.2 5.6 -6.4 -2.344 3.640 -0.675
H23 2.4 12.4 -9.6 -0.161 2.943 -1.665
H24 -2.0 -7.5 10.4 0.987 1.298 -3.005
H25 -10.5 13.8 11.5 1.257 -1.066 -2.182
H26 8.3 3.0 -9.0 -0.310 -2.251 1.048
H27 -5.5 -0.9 6.6 2.018 -2.739 -0.923
H28 -11.3 -9.6 24.1 -0.779 0.040 1.384

Bond to hydrogen, length, relaxed length, force on H away from its neighbour:
C1–H17 1.116 1.098 -14.2
C1–H18 1.099 1.086 -9.7
C1–H19 1.022 1.087 58.6
C3–H20 1.094 1.087 -5.6
C3–H21 1.042 1.089 37.0
C3–H22 1.087 1.097 4.0
C5–H23 1.063 1.079 14.7
C6–H24 1.096 1.080 -12.0
C7–H25 1.111 1.081 -20.8
C9–H26 1.098 1.083 -12.6
C10–H27 1.089 1.079 -8.6
C16–H28 1.048 1.079 28.1

CN(C)C/C(CN)=N\O

Energy above the relaxed shape: 71.6 kcal/mol

atom Fx Fy Fz x y z
C1 15.5 2.6 -27.4 -2.598 0.186 -0.127
N2 -255.5 -62.1 5.4 -0.811 0.589 -0.591
C3 69.7 67.9 22.1 -0.874 1.842 -0.058
C4 84.3 -21.8 22.5 -0.318 -0.490 0.104
C5 36.0 -30.2 17.3 1.100 -0.336 -0.384
C6 4.1 0.5 -2.7 2.208 -0.480 0.615
N7 -0.9 0.1 0.1 2.087 -1.778 1.282
N8 -6.8 4.4 -1.7 1.460 -0.154 -1.603
O9 17.1 -12.8 -23.3 0.447 -0.032 -2.539
H10 8.3 -0.5 -3.4 -2.859 -0.805 -0.493
H11 18.4 3.9 -4.9 -2.751 0.209 0.961
H12 7.9 3.5 -3.3 -3.265 0.913 -0.587
H13 -1.4 -10.5 -5.9 -1.550 2.555 -0.525
H14 -2.7 -8.0 -1.7 -0.945 1.953 1.034
H15 12.3 44.8 13.9 0.143 2.076 -0.369
H16 -7.6 8.6 -7.1 -0.674 -1.484 -0.179
H17 -4.9 4.2 -2.2 -0.327 -0.448 1.202
H18 0.9 0.2 0.9 3.156 -0.318 0.098
H19 0.0 0.5 0.6 2.100 0.293 1.380
H20 -0.1 0.0 -0.4 2.720 -1.832 2.068
H21 0.1 0.3 0.0 2.349 -2.516 0.642
H22 5.3 4.5 1.0 -0.385 0.148 -2.044

Bond to hydrogen, length, relaxed length, force on H away from its neighbour:
C1–H10 1.088 1.088 -0.4
C1–H11 1.099 1.099 -7.3
C1–H12 1.089 1.089 -1.1
C3–H13 1.088 1.088 -3.5
C3–H14 1.100 1.100 -2.3
C3–H15 1.089 1.089 17.1
C4–H16 1.093 1.093 -3.5
C4–H17 1.099 1.099 -2.0
C6–H18 1.092 1.092 0.4
C6–H19 1.093 1.093 0.8
N7–H20 1.011 1.011 -0.4
N7–H21 1.011 1.011 -0.2
O9–H22 0.985 0.985 -3.2